# Computed conformers (gas phase, atoms numbered as in the SMILES, hydrogens last, from a machine-learned potential, ±0.1 kcal/mol)

## C(=N\c1ccnnc1)/[C@@]12CCCC[C@@H]1CC[C@H]1CCNCC[C@H]12

| conformer | shape | ΔE (kcal/mol) |
| --- | --- | --- |
| 1 | C1-N2-C3-C4 53°; N2-C1-C9-C10 -127°; C1 on C9 axial; C23 on C9 equatorial; C15 on C14 axial; C1 on C9 equatorial; C10 on C9 axial; C13 on C14 equatorial; C18 on C17 equatorial; C22 on C23 axial | 0.00 |
| 2 | C1-N2-C3-C4 130°; N2-C1-C9-C10 39°; C1 on C9 axial; C23 on C9 equatorial; C15 on C14 axial; C1 on C9 equatorial; C10 on C9 axial; C13 on C14 equatorial; C18 on C17 equatorial; C22 on C23 axial | 0.02 |
| 3 | C1-N2-C3-C4 51°; N2-C1-C9-C10 -105° | 4.85 |
| 4 | C1-N2-C3-C4 52°; N2-C1-C9-C10 -130° | 5.41 |
| 5 | C1-N2-C3-C4 53°; N2-C1-C9-C10 47° | 5.72 |

## O=C(/C=C/[C@@H](O)B(O)O)[N+](=O)[O-]

| conformer | shape | ΔE (kcal/mol) |
| --- | --- | --- |
| 1 | O1-C2-C3-C4 1°; C3-C4-C5-O6 -6°; C4-C5-O6-H16 -65°; C4-C5-B7-O8 55°; C5-B7-O8-H17 180°; hydrogen bond O9-H···O6 2.15 Å | 0.00 |
| 2 | O1-C2-C3-C4 -1°; C3-C4-C5-O6 143°; C4-C5-O6-H16 -64°; C4-C5-B7-O8 -124°; C5-B7-O8-H17 0°; hydrogen bond O8-H···O6 2.13 Å | 1.93 |
| 3 | O1-C2-C3-C4 -1°; C3-C4-C5-O6 -9°; C4-C5-O6-H16 -62°; C4-C5-B7-O8 59°; C5-B7-O8-H17 1°; hydrogen bond O9-H···O6 2.12 Å | 4.00 |

## O=C(/C=C\[C@@H](O)B(O)O)[N+](=O)[O-]

| conformer | shape | ΔE (kcal/mol) |
| --- | --- | --- |
| 1 | O1-C2-C3-C4 15°; C3-C4-C5-O6 17°; C4-C5-O6-H16 -55°; C4-C5-B7-O8 -131°; C5-B7-O8-H17 2°; hydrogen bond O6-H···O1 1.85 Å; hydrogen bond O8-H···O6 2.11 Å | 0.00 |
| 2 | O1-C2-C3-C4 19°; C3-C4-C5-O6 153°; C4-C5-O6-H16 -68°; C4-C5-B7-O8 71°; C5-B7-O8-H17 5°; hydrogen bond O8-H···O1 2.02 Å; hydrogen bond O9-H···O6 2.13 Å | 0.32 |
| 3 | O1-C2-C3-C4 1°; C3-C4-C5-O6 170°; C4-C5-O6-H16 172°; C4-C5-B7-O8 1°; C5-B7-O8-H17 180° | 4.53 |
| 4 | O1-C2-C3-C4 3°; C3-C4-C5-O6 177°; C4-C5-O6-H16 -84°; C4-C5-B7-O8 -20°; C5-B7-O8-H17 -179° | 6.21 |

## C#CCOc1cccc(NC(C)=O)c1

| conformer | shape | ΔE (kcal/mol) |
| --- | --- | --- |
| 1 | C2-C3-O4-C5 -73°; C3-O4-C5-C6 -178°; C8-C9-N10-C11 174°; C9-N10-C11-C12 178° | 0.00 |
| 2 | C2-C3-O4-C5 180°; C3-O4-C5-C6 -180°; C8-C9-N10-C11 -178°; C9-N10-C11-C12 177° | 0.13 |
| 3 | C2-C3-O4-C5 74°; C3-O4-C5-C6 -2°; C8-C9-N10-C11 -1°; C9-N10-C11-C12 -177° | 0.58 |
| 4 | C2-C3-O4-C5 75°; C3-O4-C5-C6 -4°; C8-C9-N10-C11 6°; C9-N10-C11-C12 176° | 0.60 |
| 5 | C2-C3-O4-C5 -180°; C3-O4-C5-C6 0°; C8-C9-N10-C11 3°; C9-N10-C11-C12 177° | 1.10 |